Effects of one substituent (computed, gas phase, 298.15 K, machine-learned potential, ±2 kJ/mol):

**Bond dissociation enthalpy**

| substituent | molecule | product | bond dissociation enthalpy (kJ/mol) |
| --- | --- | --- | --- |
| methylthio | CSCC(O)CN(C)C | CSCC(O)[CH]N(C)C + [H] | 389 |
| phenyl | CN(C)CC(O)Cc1ccccc1 | CN(C)[CH]C(O)Cc1ccccc1 + [H] | 395 |
| phosphono | CN(C)CC(O)CP(=O)(O)O | CN(C)[CH]C(O)CP(=O)(O)O + [H] | 406 |
| H | CC(O)CN(C)C | CC(O)[CH]N(C)C + [H] | 394 |
| carbamoyl | CN(C)CC(O)CC(N)=O | CN(C)[CH]C(O)CC(N)=O + [H] | 395 |

**Deprotonation enthalpy**

| substituent | molecule | product | deprotonation enthalpy (kJ/mol) |
| --- | --- | --- | --- |
| trifluoromethyl | N#CCCc1cccc(C(F)(F)F)c1 | N#C[CH-]Cc1cccc(C(F)(F)F)c1 | 1525 |
| methylthio | CSc1cccc(CCC#N)c1 | CSc1cccc(C[CH-]C#N)c1 | 1534 |
| chloro | N#CCCc1cccc(Cl)c1 | N#C[CH-]Cc1cccc(Cl)c1 | 1532 |
| methoxy | COc1cccc(CCC#N)c1 | COc1cccc(C[CH-]C#N)c1 | 1542 |
| aminomethyl | N#CCCc1cccc(CN)c1 | N#C[CH-]Cc1cccc(CN)c1 | 1538 |